Computed tautomeric equilibria (isolated molecules, 298.15 K, ±0.017 eV)

tautomer A: tautomer B, ΔH (A to B) (eV), ΔG (A to B) (eV), B at equilibrium (%)
- CC(C)CNCC(N)=O: CC(C)CNCC(=N)O, 0.540, 0.565, <1
- CC(C)CNCC(N)=O: CC(C)CNC=C(N)O, 0.923, 0.936, <1
- CCCNCC(=O)O: CCCNC=C(O)O, 0.931, 0.922, <1
- CCCNCC(=O)OC: CCCNC=C(O)OC, 1.030, 1.021, <1
- CCCNCC(C)=O: CCCNC=C(C)O, 0.254, 0.269, <1
- CCCNCC(C)=O: C=C(O)CNCCC, 0.443, 0.485, <1